A distorted molecule: calculated positions (Å) and forces (eV/Å, ±0.009); atoms in the order of the SMILES, hydrogens last

# C[S@@](=O)/C(CBr)=N/O

Energy above the relaxed shape: 11.506 eV

atom x y z Fx Fy Fz
C1 -1.270 0.503 -1.654 3.830 8.885 -5.086
S2 0.477 1.256 -1.009 0.687 -11.650 -6.047
O3 0.174 2.274 -0.217 -2.757 11.230 6.736
C4 0.567 -0.062 0.322 10.984 -5.407 -20.149
C5 0.080 0.083 1.381 -4.881 7.084 20.044
Br6 -1.505 -0.779 1.717 -3.187 -1.874 0.709
N7 1.428 -1.367 -0.020 -6.398 22.551 -18.817
O8 1.432 -1.951 0.896 2.966 -15.657 17.936
H9 -1.030 -0.320 -2.044 1.420 -6.868 -2.552
H10 -1.587 1.242 -2.575 0.623 -1.633 2.385
H11 -1.831 0.608 -0.898 -4.309 0.272 5.444
H12 0.723 -0.100 2.401 -0.969 -0.012 -2.346
H13 -0.228 1.391 1.692 1.030 -3.406 -1.412
H14 2.096 -2.441 0.352 0.958 -3.514 3.153